# Reaction thermochemistry, computed (isolated molecules, 298.15 K, machine-learned potential, ±0.5 kcal/mol)

| reaction | type | reaction enthalpy (kcal/mol) |
| --- | --- | --- |
| OCC=COO + ClCl (chlorine) -> OOC=CC(O)Cl + Cl (hydrogen chloride) | chlorination of a saturated carbon | -33.2 |
| OCC=COO + [H][H] (hydrogen) -> OCCCOO | hydrogenation of the C=C bond | -30.1 |
| OCC=COO + O (water) -> OCCC(O)OO | addition of water to the C=C bond | -19.0 |
| OCC=COO + C (methane) -> CC=COO + CO (methanol) | exchange of groups with methane | 5.6 |
| OCC=COO + Br (hydrogen bromide) -> OCCC(Br)OO | addition of hydrogen bromide to the C=C bond | -20.2 |
| OCC=COO + C=CC=C (1,3-butadiene) -> OCC1CC=CCC1OO | Diels-Alder reaction with 1,3-butadiene | -43.2 |
| OCC=COO + C (methane) -> C=COO + CCO (ethanol) | exchange of groups with methane | 3.5 |
| OCC=COO + Cl (hydrogen chloride) -> OCC(Cl)COO | addition of hydrogen chloride to the C=C bond | -14.7 |